# Enthalpies of isomers (computed, isolated molecules, 298.15 K)

## C10H17N (±0.9 kJ/mol)

isomer: enthalpy above the lowest of these (kJ/mol)
C=C(C)/C=C/[C@@H]1C[C@H]1N(C)C: 5
C=C(C)/C=C/[C@@H]1C[C@@H]1N(C)C: 0
C=C(C)/C=C\[C@@H]1C[C@@H]1N(C)C: 17
C=C(C)/C=C\[C@@H]1C[C@H]1N(C)C: 16

## C11H16O2 (±1 kJ/mol)

CC(C)(C)C/C(O)=C/c1ccco1: 0
CC(C)(C)C/C(O)=C\c1ccco1: 19

## C11H10F3NO3 (±3 kJ/mol)

CO[C@@](O)(COC(F)(F)F)c1ccc(C#N)cc1: 127
COC(=O)[C@@H](NC(=O)c1ccccc1)C(F)(F)F: 22
O=C(c1cccc(OC(F)(F)F)n1)[C@@H]1CCCO1: 125
CC(=O)O[C@@H](NC(=O)c1ccccc1)C(F)(F)F: 2
CC(=O)Oc1cccc(C(=O)NCC(F)(F)F)c1: 0
Nc1ccc([C@@H]2COC(=O)[C@H]2OC(F)(F)F)cc1: 59
N#Cc1ccc(COCOCOC(F)(F)F)cc1: 171
O=CC[C@@H](CC(F)(F)F)c1ccc([N+](=O)[O-])cc1: 339

## C15H20O2 (±1.1 kJ/mol)

CO[C@@H]1CC[C@H](C[C@H]2Cc3ccccc32)OC1: 1
CO[C@@H]1CC[C@@H](C[C@@H]2Cc3ccccc32)OC1: 6
CO[C@@H]1CC[C@@H](C[C@H]2Cc3ccccc32)OC1: 0
CO[C@@H]1CC[C@H](C[C@@H]2Cc3ccccc32)OC1: 2

## C9H14O3 (±2 kJ/mol)

CC(C)/C=C/[C@@H](C=O)CC(=O)O: 31
C=C(C)COC(=O)/C=C/CCO: 117
C=C(C)COC(=O)/C=C/COC: 162
CC(C)/C=C/C(=O)CCC(=O)O: 0
COC(=O)/C=C/C(=O)CC(C)C: 54
CC(=O)O[C@@H](C=O)/C=C/C(C)C: 71
CC(C)CC(=O)/C=C\CC(=O)O: 9
O=C(/C=C/CCO)OCC1CC1: 152
C=CCCOC(=O)/C=C/CCO: 127
CC(=O)CCC(=O)/C=C/CCO: 84
CC(C)(C)/C=C/C(=O)OCC=O: 69
COC(=O)/C=C/[C@@H](C=O)C(C)C: 78

## C8H10O5 (±1 kJ/mol)

CC(=O)O/C=C\C(=O)OC[C@@H]1CO1: 10
CC(=O)O/C=C/C(=O)OC[C@@H]1CO1: 0